Calculated geometry of CC(C)[C@@H]1NCC[C@]1(F)C(F)(F)OCC1CC1, C12H20F3NO (isolated molecules, Å, at the energy minimum):

Rotational constants (GHz): 0.616, 0.338, 0.317

37
CC(C)[C@@H]1NCC[C@]1(F)C(F)(F)OCC1CC1 C12H20F3NO
C 1.1595 2.8150 1.5313
C 1.1757 1.2932 1.4119
C 2.2068 0.7192 2.3793
C -0.2039 0.7105 1.7042
N -0.2119 -0.7388 1.8787
C -1.6347 -1.0763 1.9650
C -2.3858 -0.1112 1.0262
C -1.3734 1.0036 0.7276
F -1.9170 2.2527 0.9820
C -1.0074 1.0074 -0.7568
F -2.1354 1.1459 -1.5089
F -0.2521 2.0858 -1.0840
O -0.3685 -0.1446 -1.0578
C -0.0345 -0.3336 -2.4490
C 0.8398 -1.5370 -2.5353
C 0.1966 -2.8922 -2.4833
C 0.7636 -2.3797 -3.7767
H 0.4135 3.2773 0.8917
H 0.9472 3.1026 2.5628
H 2.1359 3.2207 1.2680
H 1.4654 1.0177 0.3950
H 2.3154 -0.3569 2.2719
H 1.9106 0.9198 3.4105
H 3.1755 1.1900 2.2102
H -0.5519 1.1448 2.6513
H 0.1669 -1.1538 1.0335
H -1.7927 -2.1210 1.7101
H -1.9571 -0.9303 2.9961
H -2.6991 -0.6058 0.1109
H -3.2651 0.3362 1.4846
H -0.9544 -0.4840 -3.0153
H 0.4689 0.5593 -2.8177
H 1.8109 -1.4355 -2.0713
H -0.8785 -2.9218 -2.3845
H 0.7245 -3.6844 -1.9762
H 0.0679 -2.0764 -4.5452
H 1.6788 -2.8184 -4.1409